**Tautomeric equilibria (computed, gas phase, 298.15 K, machine-learned potential, ±0.4 kcal/mol)**

tautomer A,tautomer B,ΔH (A to B) (kcal/mol),ΔG (A to B) (kcal/mol)
N=C1C=CC(=CCC[SiH3])C=C1,Nc1ccc(C=CC[SiH3])cc1,-19.3,-19.5
OC(O)=CC=CC[SiH3],O=C(O)CC=CC[SiH3],-20.6,-20.8
O=CCC[SiH3],OC=CC[SiH3],7.8,8.0
[SiH3]CCC=S,[SiH3]CC=CS,-3.2,-3.3
C#CC=CC=C(O)OC,C#CC=CCC(=O)OC,-18.0,-18.4
C#CCC=CC(C)=O,C#CC=CCC(C)=O,-1.3,-1.2
C#CC=CCC(=C)O,C#CC=CCC(C)=O,-11.8,-12.2
C#CCC=CC(=C)O,C#CC=CCC(C)=O,-11.2,-11.8
C#CC=CC=C(C)O,C#CC=CCC(C)=O,-5.1,-5.4
C#CC=CCOC(=C)O,C#CC=CCOC(C)=O,-25.9,-26.3
C#CCC=CC=C(O)OC,C#CCC=CCC(=O)OC,-22.7,-22.4